Vibrations (calculated, gas phase, harmonic)

C[C@@H]1CCNC[C@H](C(N)=O)C1, C8H16N2O

Vibrational wavenumbers, cm⁻¹: 52, 82, 121, 185, 212, 240, 269, 286, 334, 346, 359, 398, 439, 459, 533, 566, 651, 674, 776, 788, 816, 832, 880, 905, 929, 954, 982, 1001, 1039, 1060, 1097, 1108, 1140, 1154, 1179, 1197, 1215, 1269, 1285, 1295, 1324, 1340, 1354, 1359, 1376, 1389, 1401, 1408, 1417, 1435, 1478, 1485, 1502, 1503, 1506, 1507, 1509, 1620, 1759, 2953, 2987, 3008, 3019, 3027, 3035, 3065, 3070, 3077, 3080, 3087, 3101, 3114, 3533, 3538, 3710
Zero-point energy: 153.2 kcal/mol
Entropy at 298.15 K (vibrations below 60 cm^-1 counted as 60): 428.1 J/(mol K)
Rotational constants (GHz): 1.623, 0.823, 0.629

C[C@@H]1CCNC[C@@]1(C)Br, C7H14BrN

Vibrational wavenumbers, cm⁻¹: 114, 178, 190, 226, 242, 264, 292, 304, 333, 370, 419, 431, 495, 580, 661, 762, 781, 864, 864, 932, 965, 977, 1004, 1030, 1040, 1102, 1110, 1150, 1173, 1199, 1221, 1235, 1305, 1324, 1352, 1363, 1376, 1388, 1394, 1415, 1417, 1481, 1482, 1491, 1497, 1500, 1504, 1509, 1516, 3018, 3025, 3028, 3037, 3041, 3044, 3070, 3092, 3102, 3108, 3114, 3126, 3141, 3524
Zero-point energy: 129.1 kcal/mol
Entropy at 298.15 K (vibrations below 60 cm^-1 counted as 60): 398.9 J/(mol K)
Rotational constants (GHz): 1.822, 0.817, 0.685

C[C@@H]1CCNC[C@@]1(F)[C@H](CCC1CC1)S(N)(=O)=O, C12H23FN2O2S

Vibrational wavenumbers, cm⁻¹: 39, 58, 70, 73, 92, 105, 155, 168, 182, 206, 212, 238, 255, 262, 276, 284, 298, 328, 334, 380, 393, 419, 436, 456, 468, 495, 515, 525, 569, 610, 639, 646, 708, 766, 780, 789, 818, 833, 856, 863, 875, 884, 905, 922, 948, 972, 981, 996, 1012, 1029, 1042, 1051, 1075, 1078, 1097, 1102, 1123, 1135, 1142, 1156, 1182, 1187, 1198, 1199, 1203, 1228, 1232, 1242, 1273, 1282, 1306, 1319, 1342, 1366, 1367, 1373, 1384, 1394, 1397, 1405, 1415, 1422, 1434, 1475, 1480, 1486, 1496, 1500, 1504, 1510, 1510, 1512, 1520, 1591, 3020, 3029, 3031, 3043, 3055, 3056, 3065, 3073, 3078, 3085, 3093, 3115, 3117, 3124, 3130, 3142, 3146, 3164, 3228, 3241, 3524, 3549, 3669
Zero-point energy: 223.9 kcal/mol
Entropy at 298.15 K (vibrations below 60 cm^-1 counted as 60): 573.6 J/(mol K)
Rotational constants (GHz): 0.406, 0.367, 0.244

C[C@@H]1CCNC[C@]1(F)[C@@H](CCC1CC1)S(N)(=O)=O, C12H23FN2O2S

Vibrational wavenumbers, cm⁻¹: 32, 42, 69, 82, 92, 111, 133, 165, 199, 207, 224, 226, 257, 267, 277, 293, 300, 314, 328, 380, 389, 395, 415, 442, 466, 502, 508, 553, 558, 585, 653, 695, 727, 743, 780, 788, 816, 831, 848, 854, 855, 902, 918, 930, 964, 974, 996, 1011, 1030, 1038, 1052, 1058, 1070, 1075, 1081, 1097, 1113, 1132, 1140, 1172, 1178, 1185, 1190, 1204, 1212, 1223, 1231, 1236, 1261, 1287, 1312, 1329, 1349, 1351, 1359, 1366, 1382, 1390, 1391, 1400, 1414, 1421, 1434, 1474, 1481, 1486, 1494, 1501, 1504, 1510, 1514, 1519, 1523, 1578, 3015, 3027, 3033, 3040, 3044, 3052, 3061, 3067, 3085, 3094, 3097, 3114, 3118, 3125, 3135, 3140, 3144, 3148, 3228, 3241, 3521, 3530, 3648
Zero-point energy: 223.8 kcal/mol
Entropy at 298.15 K (vibrations below 60 cm^-1 counted as 60): 574.1 J/(mol K)
Rotational constants (GHz): 0.527, 0.274, 0.213

C[C@@H]1CCNC[C@]1(F)[C@H](CCC1CC1)S(N)(=O)=O, C12H23FN2O2S

Vibrational wavenumbers, cm⁻¹: 31, 45, 66, 80, 97, 126, 156, 165, 180, 194, 199, 239, 253, 261, 266, 278, 294, 342, 361, 367, 373, 408, 432, 450, 457, 478, 506, 521, 547, 572, 611, 639, 748, 755, 777, 804, 817, 831, 861, 866, 873, 906, 926, 943, 955, 974, 978, 987, 1014, 1039, 1042, 1053, 1068, 1078, 1091, 1099, 1113, 1138, 1149, 1167, 1176, 1189, 1195, 1204, 1216, 1225, 1233, 1242, 1270, 1287, 1316, 1325, 1335, 1356, 1363, 1374, 1388, 1389, 1394, 1402, 1410, 1415, 1433, 1471, 1483, 1494, 1497, 1504, 1504, 1508, 1517, 1518, 1522, 1592, 3008, 3016, 3029, 3035, 3036, 3039, 3061, 3076, 3090, 3104, 3106, 3111, 3116, 3119, 3125, 3133, 3143, 3164, 3222, 3237, 3539, 3552, 3652
Zero-point energy: 223.7 kcal/mol
Entropy at 298.15 K (vibrations below 60 cm^-1 counted as 60): 572.8 J/(mol K)
Rotational constants (GHz): 0.558, 0.318, 0.269

C[C@@H]1CCNC[C@@H]1/C=C/NC(=O)[C@@H]1CCc2cnnnc2CC1, C17H25N5O

Vibrational wavenumbers, cm⁻¹: 7, 20, 32, 40, 68, 76, 100, 119, 128, 155, 172, 203, 221, 243, 248, 280, 297, 312, 315, 330, 364, 370, 398, 412, 416, 453, 467, 490, 511, 521, 538, 548, 569, 613, 621, 633, 643, 746, 781, 796, 798, 815, 828, 834, 838, 856, 879, 898, 927, 947, 955, 963, 972, 977, 987, 998, 999, 1003, 1012, 1032, 1054, 1070, 1092, 1100, 1121, 1133, 1150, 1153, 1170, 1173, 1191, 1196, 1212, 1218, 1234, 1246, 1254, 1260, 1276, 1287, 1312, 1313, 1316, 1334, 1346, 1352, 1355, 1360, 1371, 1375, 1379, 1382, 1391, 1401, 1402, 1408, 1419, 1430, 1479, 1480, 1485, 1488, 1498, 1498, 1500, 1507, 1512, 1518, 1541, 1587, 1608, 1721, 1744, 3002, 3013, 3014, 3028, 3030, 3031, 3035, 3040, 3041, 3045, 3052, 3065, 3076, 3087, 3092, 3099, 3108, 3110, 3116, 3117, 3130, 3176, 3217, 3504, 3649
Zero-point energy: 260.2 kcal/mol
Entropy at 298.15 K (vibrations below 60 cm^-1 counted as 60): 628.8 J/(mol K)
Rotational constants (GHz): 0.681, 0.083, 0.079